# Computed enthalpies of homolysis (gas phase, 298.15 K, ±2 kJ/mol)

## [N-]=[N+]=CC(F)F

bond: radicals formed | enthalpy of homolysis (kJ/mol)
C-C: [CH]=[N+]=[N-] + F[CH]F | 376
C-F: [N-]=[N+]=C[CH]F + [F] | 405
C-H: [N-]=[N+]=[C]C(F)F + [H] | 424
C-H: [N-]=[N+]=C[C](F)F + [H] | 397

## CN(C)CC=CS

C-N: [CH3] + C[N]CC=CS | 336
C-N: C[N]C + [CH2]C=CS | 266
C-C: [CH2]N(C)C + [CH]=CS | 394
C-S: [CH]=CCN(C)C + [SH] | 368
C-H: [CH2]N(C)CC=CS + [H] | 393
C-H: CN(C)[CH]C=CS + [H] | 332
C-H: CN(C)C[C]=CS + [H] | 454
C-H: CN(C)CC=[C]S + [H] | 443
S-H: CN(C)CC=C[S] + [H] | 340

## CC(=O)CCNC(=O)CCl

C-C: [CH3] + O=[C]CCNC(=O)CCl | 359
C-C: C[C]=O + [CH2]CNC(=O)CCl | 361
C-C: [CH2]C(C)=O + [CH2]NC(=O)CCl | 335
C-N: [CH2]CC(C)=O + [NH]C(=O)CCl | 424
C-N: CC(=O)CC[NH] + O=[C]CCl | 422
C-C: CC(=O)CCN[C]=O + [CH2]Cl | 358
C-Cl: [CH2]C(=O)NCCC(C)=O + [Cl] | 334
C-H: [CH2]C(=O)CCNC(=O)CCl + [H] | 403
C-H: CC(=O)[CH]CNC(=O)CCl + [H] | 397
C-H: CC(=O)C[CH]NC(=O)CCl + [H] | 394
N-H: CC(=O)CC[N]C(=O)CCl + [H] | 470
C-H: CC(=O)CCNC(=O)[CH]Cl + [H] | 390

## NCN1C=CC=CC1

C-N: [NH2] + [CH2]N1C=CC=CC1 | 329
C-N: [CH2]N + C1=CC[N]C=C1 | 241
N-H: [NH]CN1C=CC=CC1 + [H] | 425
C-H: N[CH]N1C=CC=CC1 + [H] | 376
C-H: NCN1[C]=CC=CC1 + [H] | 452
C-H: NCN1C=[C]C=CC1 + [H] | 484
C-H: NCN1C=C[C]=CC1 + [H] | 465
C-H: NCN1C=CC=[C]C1 + [H] | 469
C-H: NCN1[CH]C=CC=C1 + [H] | 284

## O=C(O)C(Cc1ccncc1)c1ccco1

C-O: O=[C]C(Cc1ccncc1)c1ccco1 + [OH] | 456
C-C: O=[C]O + [CH](Cc1ccncc1)c1ccco1 | 318
C-C: O=C(O)[CH]c1ccco1 + [CH2]c1ccncc1 | 240
C-C: [CH2]C(C(=O)O)c1ccco1 + [c]1ccncc1 | 439
C-C: O=C(O)[CH]Cc1ccncc1 + [c]1ccco1 | 437
O-H: [O]C(=O)C(Cc1ccncc1)c1ccco1 + [H] | 458
C-H: O=C(O)[C](Cc1ccncc1)c1ccco1 + [H] | 328
C-H: O=C(O)C([CH]c1ccncc1)c1ccco1 + [H] | 381
C-H: O=C(O)C(Cc1[c]cncc1)c1ccco1 + [H] | 473
C-H: O=C(O)C(Cc1c[c]ncc1)c1ccco1 + [H] | 449
C-H: O=C(O)C(Cc1ccncc1)c1[c]cco1 + [H] | 504
C-H: O=C(O)C(Cc1ccncc1)c1c[c]co1 + [H] | 502
C-H: O=C(O)C(Cc1ccncc1)c1cc[c]o1 + [H] | 502

## C=Cc1cnccc1OC(C)=O

C-C: [CH]=C + CC(=O)Oc1[c]cncc1 | 487
C-O: C=Cc1[c]ccnc1 + CC([O])=O | 412
C-O: C=Cc1cnccc1[O] + C[C]=O | 322
C-C: C=Cc1cnccc1O[C]=O + [CH3] | 394
C-H: [CH]=Cc1cnccc1OC(C)=O + [H] | 466
C-H: C=[C]c1cnccc1OC(C)=O + [H] | 428
C-H: C=Cc1[c]nccc1OC(C)=O + [H] | 445
C-H: C=Cc1cn[c]cc1OC(C)=O + [H] | 452
C-H: C=Cc1cnc[c]c1OC(C)=O + [H] | 477
C-H: [CH2]C(=O)Oc1ccncc1C=C + [H] | 412

## O=C(O)C1(F)CCCC1

C-O: O=[C]C1(F)CCCC1 + [OH] | 453
C-C: O=[C]O + F[C]1CCCC1 | 377
C-F: O=C(O)[C]1CCCC1 + [F] | 431
O-H: [O]C(=O)C1(F)CCCC1 + [H] | 461
C-H: O=C(O)C1(F)[CH]CCC1 + [H] | 411
C-H: O=C(O)C1(F)C[CH]CC1 + [H] | 407

## BC[N+](=O)[O-]

C-B: [BH2] + [CH2][N+](=O)[O-] | 436
B-H: [BH]C[N+](=O)[O-] + [H] | 442
C-H: B[CH][N+](=O)[O-] + [H] | 393
C-N: B[CH2] + O=[N+][O-] | 222